Computed vibrations (gas phase, harmonic)

CS[N@]1C[C@H]1Br, C3H6BrNS:

Vibrational wavenumbers, cm⁻¹: 31, 109, 166, 249, 257, 287, 394, 625, 655, 744, 863, 943, 982, 987, 1002, 1079, 1119, 1152, 1246, 1310, 1354, 1463, 1490, 1496, 3050, 3120, 3144, 3154, 3191, 3226
Zero-point energy: 55.6 kcal/mol
Entropy at 298.15 K (vibrations below 60 cm^-1 counted as 60): 370.0 J/(mol K)
Rotational constants (GHz): 4.570, 0.828, 0.732

CS[N@]1C[C@H]1C(N)=O, C4H8N2OS:

Vibrational wavenumbers, cm⁻¹: 46, 80, 110, 173, 209, 261, 311, 370, 392, 462, 538, 624, 672, 744, 780, 816, 870, 952, 981, 993, 1021, 1086, 1125, 1131, 1158, 1228, 1345, 1354, 1418, 1464, 1490, 1500, 1605, 1772, 3044, 3126, 3137, 3147, 3185, 3227, 3583, 3728
Zero-point energy: 79.0 kcal/mol
Entropy at 298.15 K (vibrations below 60 cm^-1 counted as 60): 395.1 J/(mol K)
Rotational constants (GHz): 3.363, 1.005, 0.922

CS[N@]1C[C@H]1CC#N, C5H8N2S:

Vibrational wavenumbers, cm⁻¹: 50, 69, 94, 179, 186, 278, 304, 356, 370, 418, 539, 667, 742, 806, 874, 930, 955, 979, 984, 1009, 1081, 1126, 1137, 1162, 1253, 1261, 1319, 1357, 1434, 1464, 1466, 1490, 1507, 2299, 3046, 3068, 3120, 3123, 3141, 3150, 3154, 3218
Zero-point energy: 78.9 kcal/mol
Entropy at 298.15 K (vibrations below 60 cm^-1 counted as 60): 397.2 J/(mol K)
Rotational constants (GHz): 2.473, 1.295, 0.892

CS[N@]1C[C@@H]1CC#N, C5H8N2S:

Vibrational wavenumbers, cm⁻¹: 64, 93, 130, 170, 208, 240, 327, 358, 391, 448, 575, 611, 741, 776, 864, 936, 943, 981, 993, 1012, 1071, 1121, 1138, 1166, 1262, 1276, 1319, 1355, 1430, 1457, 1464, 1492, 1511, 2297, 3049, 3073, 3111, 3127, 3146, 3154, 3162, 3214
Zero-point energy: 79.0 kcal/mol
Entropy at 298.15 K (vibrations below 60 cm^-1 counted as 60): 390.0 J/(mol K)
Rotational constants (GHz): 2.127, 1.650, 1.063